Conformers, calculated (isolated molecules, atoms numbered as in the SMILES, hydrogens last, machine-learned potential, ±0.4 kJ/mol):

**C#C[C@@H]1CCC[C@@H](C(=O)O[C@@H]2CCN[C@@H]3CCC[C@@H]32)[C@@H](Cl)C1**

conformer: shape, ΔE (kJ/mol)
1: C6-C7-C8-O9 138°; C7-C8-O10-C11 -179°; C8-O10-C11-C12 -80°; O10 on C11 equatorial; C16 on C15 equatorial; C18 on C19 axial, 0.00
2: C6-C7-C8-O9 89°; C7-C8-O10-C11 176°; C8-O10-C11-C12 -81°; O10 on C11 equatorial; C16 on C15 equatorial; C18 on C19 axial, 5.20
3: C6-C7-C8-O9 0°; C7-C8-O10-C11 -176°; C8-O10-C11-C12 -86°; O10 on C11 equatorial; C16 on C15 equatorial; C18 on C19 axial, 5.38
4: C6-C7-C8-O9 -70°; C7-C8-O10-C11 179°; C8-O10-C11-C12 -138°; O10 on C11 equatorial; C16 on C15 equatorial; C18 on C19 axial, 7.95
5: C6-C7-C8-O9 166°; C7-C8-O10-C11 -177°; C8-O10-C11-C12 -158°, 24.21

**C#C[C@@H]1CCC[C@@H](C(=O)O[C@H]2CCN[C@@H]3CCC[C@@H]23)[C@H](Cl)C1**

1: C6-C7-C8-O9 10°; C7-C8-O10-C11 -180°; C8-O10-C11-C12 85°; O10 on C11 axial; C16 on C15 equatorial; C18 on C19 equatorial, 0.00
2: C6-C7-C8-O9 123°; C7-C8-O10-C11 178°; C8-O10-C11-C12 146°; O10 on C11 axial; C16 on C15 equatorial; C18 on C19 equatorial, 12.26
3: C6-C7-C8-O9 100°; C7-C8-O10-C11 176°; C8-O10-C11-C12 82°; O10 on C11 axial; C16 on C15 equatorial; C18 on C19 equatorial, 12.94
4: C6-C7-C8-O9 91°; C7-C8-O10-C11 179°; C8-O10-C11-C12 148°, 13.48
5: C6-C7-C8-O9 -84°; C7-C8-O10-C11 -177°; C8-O10-C11-C12 80°, 15.94

**C#C[C@@H]1CCC[C@@H](C(C)(C)CCc2ccc3c(n2)CCCO3)C1**

1: C6-C7-C8-C9 -65°; C7-C8-C11-C12 55°; C8-C11-C12-C13 -172°; C11-C12-C13-C14 -113°; C2 on C3 axial; C8 on C7 equatorial, 0.00
2: C6-C7-C8-C9 63°; C7-C8-C11-C12 -67°; C8-C11-C12-C13 75°; C11-C12-C13-C14 63°; C2 on C3 axial; C8 on C7 equatorial, 1.31
3: C6-C7-C8-C9 -54°; C7-C8-C11-C12 -174°; C8-C11-C12-C13 -179°; C11-C12-C13-C14 101°; C2 on C3 axial; C8 on C7 equatorial, 5.50
4: C6-C7-C8-C9 67°; C7-C8-C11-C12 -54°; C8-C11-C12-C13 -177°; C11-C12-C13-C14 172°; C2 on C3 axial; C8 on C7 equatorial, 7.29

**C#C[C@@H]1CCC[C@H](C(C)(C)CCc2ccc3c(n2)CCCO3)C1**

1: C6-C7-C8-C9 56°; C7-C8-C11-C12 -55°; C8-C11-C12-C13 93°; C11-C12-C13-C14 67°; C2 on C3 equatorial; C8 on C7 equatorial, 0.00
2: C6-C7-C8-C9 -66°; C7-C8-C11-C12 54°; C8-C11-C12-C13 176°; C11-C12-C13-C14 89°; C2 on C3 equatorial; C8 on C7 equatorial, 5.97
3: C6-C7-C8-C9 65°; C7-C8-C11-C12 -166°; C8-C11-C12-C13 -170°; C11-C12-C13-C14 -107°; C2 on C3 equatorial; C8 on C7 equatorial, 10.29
4: C6-C7-C8-C9 -55°; C7-C8-C11-C12 177°; C8-C11-C12-C13 175°; C11-C12-C13-C14 95°; C2 on C3 equatorial; C8 on C7 equatorial, 10.69
5: C6-C7-C8-C9 179°; C7-C8-C11-C12 -175°; C8-C11-C12-C13 -175°; C11-C12-C13-C14 173°; C2 on C3 equatorial; C8 on C7 equatorial, 13.95

**C#C[C@@H]1CCC[C@@H](C(C)C)[C@@]1(NC(C)=O)C(=O)C[C@H]1CCCSC1**

1: C6-C7-C8-C9 58°; C7-C11-N12-C13 -168°; C11-N12-C13-C14 166°; C7-C11-C16-O17 72°; C11-C16-C18-C19 174°; C2 on C3 axial; C8 on C7 equatorial; N12 on C11 equatorial; C16 on C11 axial; C18 on C19 axial, 0.00
2: C6-C7-C8-C9 -88°; C7-C11-N12-C13 43°; C11-N12-C13-C14 177°; C7-C11-C16-O17 76°; C11-C16-C18-C19 173°, 2.98
3: C6-C7-C8-C9 -91°; C7-C11-N12-C13 173°; C11-N12-C13-C14 174°; C7-C11-C16-O17 -59°; C11-C16-C18-C19 -110°; C2 on C3 axial; C8 on C7 equatorial; N12 on C11 equatorial; C16 on C11 axial; C18 on C19 axial, 6.91
4: C6-C7-C8-C9 52°; C7-C11-N12-C13 176°; C11-N12-C13-C14 173°; C7-C11-C16-O17 -75°; C11-C16-C18-C19 163°; C2 on C3 axial; C8 on C7 equatorial; N12 on C11 equatorial; C16 on C11 axial; C18 on C19 axial, 9.12
5: C6-C7-C8-C9 -88°; C7-C11-N12-C13 174°; C11-N12-C13-C14 176°; C7-C11-C16-O17 -74°; C11-C16-C18-C19 175°, 20.80

**C#C[C@@H]1CCC[C@@H](C(C)C)[C@]1(NC(C)=O)C(=O)C[C@H]1CCCSC1**

1: C6-C7-C8-C9 160°; C7-C11-N12-C13 157°; C11-N12-C13-C14 -175°; C7-C11-C16-O17 -33°; C11-C16-C18-C19 179°, 0.00
2: C6-C7-C8-C9 38°; C7-C11-N12-C13 -167°; C11-N12-C13-C14 168°; C7-C11-C16-O17 76°; C11-C16-C18-C19 -170°, 0.69
3: C6-C7-C8-C9 -77°; C7-C11-N12-C13 160°; C11-N12-C13-C14 -173°; C7-C11-C16-O17 -32°; C11-C16-C18-C19 95°, 5.49
4: C6-C7-C8-C9 -84°; C7-C11-N12-C13 60°; C11-N12-C13-C14 171°; C7-C11-C16-O17 149°; C11-C16-C18-C19 -168°; hydrogen bond N12-H···O17 1.94 Å, 8.36